Computed heats of reaction (isolated molecules, 298.15 K, ±4 kJ/mol)

{"reaction": "CC(=O)OC1CCC(N(C)C)CC1C(N)=O + O = CC(=O)O + CN(C)C1CCC(O)C(C(N)=O)C1", "reaction_enthalpy_kj_per_mol": 10.0, "gibbs_energy_of_reaction_kj_per_mol": 1.4, "log10_k": -0.2}
{"reaction": "CC(=O)OC1CCC(S(C)(=O)=O)CC1C(C)C + ClCl = CC(=O)OC1(Cl)CCC(S(C)(=O)=O)CC1C(C)C + Cl", "reaction_enthalpy_kj_per_mol": -107.9, "gibbs_energy_of_reaction_kj_per_mol": -101.0, "log10_k": 17.7}
{"reaction": "CC(C)(C)C1CC(Br)CCC1C=O + CO = COC(O)C1CCC(Br)CC1C(C)(C)C", "reaction_enthalpy_kj_per_mol": -35.4, "gibbs_energy_of_reaction_kj_per_mol": 18.5, "log10_k": -3.2}
{"reaction": "CC(C)(C)C1CC(C2CC2)CCC1C(=O)O + C = CC(C)C + CC1CC(C2CC2)CCC1C(=O)O", "reaction_enthalpy_kj_per_mol": 3.7, "gibbs_energy_of_reaction_kj_per_mol": -6.9, "log10_k": 1.2}